A distorted molecule: calculated positions (pm) and forces (nN, ±0.014); atoms in the order of the SMILES, hydrogens last

# C#C/C=C\C(=O)OCc1ccc([N+](=O)[O-])cc1

Energy above the relaxed shape: 355 zJ

{"atoms": ["C", "C", "C", "C", "C", "O", "O", "C", "C", "C", "C", "C", "N", "O", "O", "C", "C", "H", "H", "H", "H", "H", "H", "H", "H", "H"],
 "positions": [[-162.8, 488.9, -67.0], [-51.5, 434.9, -110.9], [67.4, 381.2, -153.7], [101.8, 257.4, -176.8], [7.9, 139.6, -158.5], [-101.2, 145.0, -115.4], [72.5, 21.6, -204.1], [-6.2, -89.9, -188.9], [-5.6, -138.5, -40.1], [-112.7, -113.5, 54.3], [-107.5, -167.2, 170.8], [4.3, -237.3, 224.2], [8.2, -278.5, 356.4], [-85.8, -261.3, 426.1], [107.5, -341.9, 394.4], [104.6, -261.3, 137.9], [109.0, -210.7, 5.0], [-241.4, 524.7, -25.7], [149.1, 455.9, -165.4], [200.9, 224.5, -212.6], [-110.2, -71.9, -214.6], [42.3, -170.2, -249.1], [-193.1, -63.8, 8.2], [-195.3, -146.5, 241.4], [190.7, -307.8, 169.7], [184.1, -229.0, -61.9]],
 "forces": [[18.243, -8.525, -7.939], [-13.197, 5.499, 5.129], [3.454, 3.901, -0.334], [0.666, -6.462, -0.982], [4.767, 0.571, -2.167], [-2.643, -0.683, 0.938], [-0.347, 4.694, 0.577], [-0.703, -4.022, 2.807], [2.135, -0.789, 0.422], [3.534, 0.691, -10.272], [-3.204, -1.532, 11.433], [-2.661, 2.778, -4.998], [3.626, -3.767, 1.493], [-4.27, 1.603, 2.573], [0.442, 0.572, -0.618], [2.15, 1.38, -3.18], [-7.365, 1.814, 2.79], [-7.65, 3.526, 3.798], [-1.033, -0.758, -0.093], [-0.921, 1.101, 0.52], [-0.01, -0.002, -0.771], [-1.082, 1.055, 0.42], [-1.901, 1.122, 0.448], [2.275, -0.874, -1.494], [2.549, -1.952, 1.424], [3.146, -0.945, -1.928]]}